Computed electron affinities of radicals (gas phase, 298.15 K, ±0.5 kcal/mol)

radical: anion | electron affinity (kcal/mol)
- N#C[CH]Oc1cccc(-c2ccccc2)c1: N#C[CH-]Oc1cccc(-c2ccccc2)c1 | 40.9
- CS(=O)[C](Cl)CB(O)O: CS(=O)[C-](Cl)CB(O)O | 45.5
- [CH2]S(=O)C(Cl)CB(O)O: [CH2-]S(=O)C(Cl)CB(O)O | 48.5
- C=C[C](C=O)Cc1ccccc1: C=C[C-](C=O)Cc1ccccc1 | 48.8
- N#C[C]1CC(F)C(=O)O1: N#C[C-]1CC(F)C(=O)O1 | 49.1
- N#CC1C[C](F)C(=O)O1: N#CC1C[C-](F)C(=O)O1 | 54.5
- NCOC(=O)c1ccnc([S])n1: NCOC(=O)c1ccnc([S-])n1 | 68.8
- CS(=O)C(Cl)CB([O])O: CS(=O)C(Cl)CB([O-])O | 78.2
- COC(=O)N(N)C1(C(OC)C2=NN=N[N]2)CCC1: COC(=O)N(N)C1(C(OC)c2nnn[n-]2)CCC1 | 99.8